Calculated conformers (isolated molecules, atoms numbered as in the SMILES, hydrogens last, ±0.4 kJ/mol):

C[C@@H](C(N)=O)C(=O)NC[N+](=O)[O-]:

| conformer | shape | relative energy (kJ/mol) |
| --- | --- | --- |
| 1 | C1-C2-C3-N4 11°; C2-C3-N4-H17 6°; C1-C2-C6-O7 3°; C2-C6-N8-C9 168°; C6-N8-C9-N10 -74°; hydrogen bond N8-H···O5 1.97 Å | 0.0 |
| 2 | C1-C2-C3-N4 -118°; C2-C3-N4-H17 -11°; C1-C2-C6-O7 100°; C2-C6-N8-C9 -171°; C6-N8-C9-N10 75°; hydrogen bond N8-H···O5 1.97 Å | 0.7 |
| 3 | C1-C2-C3-N4 -113°; C2-C3-N4-H17 -10°; C1-C2-C6-O7 98°; C2-C6-N8-C9 -171°; C6-N8-C9-N10 76°; hydrogen bond N8-H···O5 1.95 Å | 0.7 |
| 4 | C1-C2-C3-N4 -112°; C2-C3-N4-H17 -3°; C1-C2-C6-O7 88°; C2-C6-N8-C9 166°; C6-N8-C9-N10 -79°; hydrogen bond N8-H···O5 1.96 Å | 1.1 |
| 5 | C1-C2-C3-N4 10°; C2-C3-N4-H17 -1°; C1-C2-C6-O7 11°; C2-C6-N8-C9 -169°; C6-N8-C9-N10 81°; hydrogen bond N8-H···O5 1.99 Å | 3.2 |

COc1ccc(C[C@@](N)(C#N)C(F)(F)F)cc1:

| conformer | shape | relative energy (kJ/mol) |
| --- | --- | --- |
| 1 | C1-O2-C3-C4 179°; C5-C6-C7-C8 93°; C6-C7-C8-N9 -59°; C7-C8-N9-H25 54°; C7-C8-C12-F13 176° | 0.0 |
| 2 | C1-O2-C3-C4 0°; C5-C6-C7-C8 -85°; C6-C7-C8-N9 55°; C7-C8-N9-H25 178°; C7-C8-C12-F13 -172° | 8.9 |
| 3 | C1-O2-C3-C4 -180°; C5-C6-C7-C8 91°; C6-C7-C8-N9 -62°; C7-C8-N9-H25 178°; C7-C8-C12-F13 179° | 9.8 |
| 4 | C1-O2-C3-C4 180°; C5-C6-C7-C8 -98°; C6-C7-C8-N9 177°; C7-C8-N9-H25 54°; C7-C8-C12-F13 167° | 10.5 |

Br[C@@H](C[C@@H]1CO1)[C@@H]1CO1:

| conformer | shape | relative energy (kJ/mol) |
| --- | --- | --- |
| 1 | Br1-C2-C3-C4 66°; C2-C3-C4-C5 147°; Br1-C2-C7-C8 146° | 0.0 |
| 2 | Br1-C2-C3-C4 -177°; C2-C3-C4-C5 133°; Br1-C2-C7-C8 145° | 0.2 |
| 3 | Br1-C2-C3-C4 -70°; C2-C3-C4-C5 -91°; Br1-C2-C7-C8 -102° | 2.1 |
| 4 | Br1-C2-C3-C4 -161°; C2-C3-C4-C5 138°; Br1-C2-C7-C8 -78° | 2.5 |
| 5 | Br1-C2-C3-C4 -173°; C2-C3-C4-C5 -96°; Br1-C2-C7-C8 144° | 5.1 |

18
Br[C@@H](C[C@@H]1CO1)[C@@H]1CO1 conformer 1, 0.0 kJ/mol
Br 0.0193 -2.7158 0.9461
C -0.5505 -0.8411 0.8587
C 0.6605 0.0764 0.9391
C 1.5816 -0.0214 -0.2408
C 2.3166 1.1464 -0.7177
O 1.1594 0.6798 -1.4180
C -1.3736 -0.6471 -0.3755
C -2.4830 0.3052 -0.3554
O -2.7182 -1.1046 -0.2926
H -1.1861 -0.7191 1.7320
H 1.2145 -0.1464 1.8519
H 0.2952 1.1048 1.0062
H 1.9962 -1.0020 -0.4438
H 3.2524 1.0128 -1.2439
H 2.1868 2.0934 -0.2084
H -0.8813 -0.8480 -1.3188
H -2.7846 0.7833 -1.2776
H -2.7051 0.8434 0.5586

18
Br[C@@H](C[C@@H]1CO1)[C@@H]1CO1 conformer 2, 0.2 kJ/mol
Br -2.0138 0.3924 -2.4709
C -0.8497 -0.1323 -0.9905
C 0.1397 0.9892 -0.7138
C 1.1016 0.5996 0.3743
C 2.5396 0.8165 0.2392
O 1.9772 -0.4872 0.0562
C -1.7008 -0.4714 0.1905
C -1.2851 -1.5408 1.1019
O -2.3414 -1.7381 0.1594
H -0.3364 -1.0255 -1.3376
H -0.3988 1.8930 -0.4213
H 0.6895 1.2108 -1.6276
H 0.6960 0.5430 1.3785
H 3.1506 0.9271 1.1250
H 2.9173 1.2781 -0.6644
H -2.3172 0.3358 0.5739
H -1.5957 -1.5060 2.1381
H -0.3726 -2.0843 0.8891

18
Br[C@@H](C[C@@H]1CO1)[C@@H]1CO1 conformer 3, 2.1 kJ/mol
Br -1.4514 -2.2295 0.0012
C -0.8553 -0.3775 -0.2366
C 0.5717 -0.2116 0.2448
C 0.6836 -0.3075 1.7385
C 0.5796 0.8887 2.5722
O 1.8501 0.2849 2.3077
C -1.0930 -0.0293 -1.6806
C -0.0278 -0.0103 -2.6768
O -0.5303 1.2090 -2.1113
H -1.5370 0.2014 0.3846
H 0.9201 0.7751 -0.0683
H 1.2124 -0.9622 -0.2190
H 0.4153 -1.2607 2.1798
H 0.4259 1.8485 2.0936
H 0.2399 0.8043 3.5959
H -2.1084 -0.1993 -2.0199
H -0.2798 -0.1654 -3.7171
H 0.9846 -0.2587 -2.3887

18
Br[C@@H](C[C@@H]1CO1)[C@@H]1CO1 conformer 4, 2.5 kJ/mol
Br -1.9414 0.4891 2.2230
C -0.4630 0.6069 0.9399
C -0.1421 -0.7671 0.3758
C 1.2344 -0.7854 -0.2307
C 2.1228 -1.9256 -0.0212
O 2.3014 -0.7192 0.7248
C -0.8598 1.6551 -0.0658
C -1.8081 1.3833 -1.1380
O -0.4035 1.4676 -1.4096
H 0.3746 0.9539 1.5398
H -0.8857 -1.0676 -0.3629
H -0.1703 -1.4889 1.1908
H 1.3874 -0.1634 -1.1025
H 2.9037 -2.1364 -0.7399
H 1.7660 -2.7686 0.5576
H -0.7824 2.6759 0.2895
H -2.3990 2.1971 -1.5354
H -2.2349 0.3934 -1.2352

Br[C@@H](C[C@@H]1CO1)[C@H]1CO1:

| conformer | shape | relative energy (kJ/mol) |
| --- | --- | --- |
| 1 | Br1-C2-C3-C4 61°; C2-C3-C4-C5 144°; Br1-C2-C7-C8 91° | 0.0 |
| 2 | Br1-C2-C3-C4 -66°; C2-C3-C4-C5 -91°; Br1-C2-C7-C8 92° | 1.1 |
| 3 | Br1-C2-C3-C4 -176°; C2-C3-C4-C5 -95°; Br1-C2-C7-C8 89° | 1.8 |
| 4 | Br1-C2-C3-C4 64°; C2-C3-C4-C5 -96°; Br1-C2-C7-C8 96° | 4.4 |
| 5 | Br1-C2-C3-C4 -65°; C2-C3-C4-C5 160°; Br1-C2-C7-C8 94° | 5.7 |

18
Br[C@@H](C[C@@H]1CO1)[C@H]1CO1 conformer 1, 0.0 kJ/mol
Br 1.5701 2.1395 -0.3563
C 0.6308 0.4938 -0.8578
C 0.9999 -0.6474 0.0767
C 0.6499 -0.4135 1.5165
C 0.1865 -1.5095 2.3637
O -0.7364 -0.5433 1.8553
C -0.8385 0.7887 -0.8978
C -1.4559 1.2356 -2.1392
O -1.5714 -0.1290 -1.7132
H 0.9761 0.2775 -1.8654
H 2.0698 -0.8446 -0.0047
H 0.4634 -1.5312 -0.2777
H 1.1359 0.4281 1.9967
H 0.3484 -1.4658 3.4324
H 0.0885 -2.4990 1.9350
H -1.3077 1.0278 0.0480
H -2.3766 1.8014 -2.1005
H -0.8329 1.3908 -3.0115

18
Br[C@@H](C[C@@H]1CO1)[C@H]1CO1 conformer 2, 1.1 kJ/mol
Br -2.2524 0.1883 -1.1525
C -0.3919 -0.0967 -0.6085
C -0.3085 -0.4314 0.8680
C -0.7161 0.7111 1.7516
C 0.2739 1.6767 2.2253
O -0.2338 0.6586 3.0932
C 0.1676 -1.1831 -1.4730
C 0.8596 -0.8613 -2.7135
O 1.5949 -1.1960 -1.5274
H 0.1154 0.8407 -0.8272
H -0.9221 -1.3086 1.0807
H 0.7308 -0.6884 1.0875
H -1.7457 1.0386 1.6670
H 1.3104 1.5498 1.9362
H -0.0336 2.6835 2.4747
H -0.2929 -2.1590 -1.3619
H 0.9324 0.1755 -3.0169
H 0.9119 -1.5981 -3.5032

18
Br[C@@H](C[C@@H]1CO1)[C@H]1CO1 conformer 3, 1.8 kJ/mol
Br -1.9585 -2.0342 1.2411
C -0.8704 -0.4956 0.7191
C 0.5816 -0.7668 1.0726
C 1.4532 0.4237 0.7776
C 2.1761 0.5463 -0.4817
O 2.8536 0.1537 0.7188
C -1.0998 -0.2648 -0.7431
C -2.1835 0.5930 -1.2031
O -0.8293 1.0667 -1.1885
H -1.2685 0.3444 1.2848
H 0.6540 -1.0176 2.1311
H 0.9469 -1.6252 0.5065
H 1.2035 1.3390 1.3041
H 2.0757 -0.2368 -1.2231
H 2.4355 1.5269 -0.8560
H -0.7338 -1.0456 -1.4022
H -2.8342 1.0525 -0.4698
H -2.6021 0.4404 -2.1884

18
Br[C@@H](C[C@@H]1CO1)[C@H]1CO1 conformer 4, 4.4 kJ/mol
Br 2.0896 0.5333 -0.8792
C 0.8490 -0.4314 0.2902
C -0.0589 0.5272 1.0427
C -0.9916 1.3258 0.1782
C -0.6587 2.6799 -0.2534
O -1.5864 2.4582 0.8137
C 0.1165 -1.4263 -0.5591
C 0.5726 -2.8072 -0.6438
O -0.5398 -2.4504 0.1897
H 1.4872 -0.9614 0.9923
H 0.5425 1.2138 1.6377
H -0.6494 -0.0814 1.7334
H -1.6911 0.7607 -0.4283
H -1.0934 3.0748 -1.1621
H 0.2906 3.1036 0.0475
H -0.4639 -1.0215 -1.3804
H 0.3176 -3.4003 -1.5112
H 1.4675 -3.0974 -0.1079

Br[C@@H](C[C@H]1CO1)[C@H]1CO1:

| conformer | shape | relative energy (kJ/mol) |
| --- | --- | --- |
| 1 | Br1-C2-C3-C4 -65°; C2-C3-C4-C5 -137°; Br1-C2-C7-C8 94° | 0.0 |
| 2 | Br1-C2-C3-C4 -66°; C2-C3-C4-C5 100°; Br1-C2-C7-C8 93° | 2.9 |
| 3 | Br1-C2-C3-C4 66°; C2-C3-C4-C5 94°; Br1-C2-C7-C8 97° | 3.9 |
| 4 | Br1-C2-C3-C4 -176°; C2-C3-C4-C5 90°; Br1-C2-C7-C8 89° | 4.4 |
| 5 | Br1-C2-C3-C4 176°; C2-C3-C4-C5 -154°; Br1-C2-C7-C8 85° | 6.2 |

18
Br[C@@H](C[C@H]1CO1)[C@H]1CO1 conformer 1, 0.0 kJ/mol
Br 0.1526 -1.6801 -1.9290
C -0.0655 -0.7749 -0.2062
C -0.2569 0.7169 -0.4016
C 0.9499 1.3867 -0.9864
C 1.4232 2.6708 -0.4775
O 2.0840 1.4540 -0.1164
C -1.2332 -1.4085 0.4841
C -1.0413 -2.4948 1.4353
O -1.2839 -1.1553 1.8887
H 0.8510 -0.9734 0.3440
H -0.4549 1.1396 0.5866
H -1.1294 0.8976 -1.0330
H 1.2011 1.1172 -2.0057
H 0.8817 3.1489 0.3292
H 1.9951 3.3246 -1.1223
H -2.1860 -1.3185 -0.0273
H -1.8490 -3.1896 1.6214
H -0.0387 -2.8612 1.6162

18
Br[C@@H](C[C@H]1CO1)[C@H]1CO1 conformer 2, 2.9 kJ/mol
Br 1.3847 -1.5719 0.6539
C 0.5254 -0.1280 -0.3523
C -0.6931 0.3941 0.3826
C -1.7989 -0.6135 0.4933
C -2.0163 -1.3861 1.7115
O -2.8561 -0.2719 1.3878
C 1.5528 0.9391 -0.5710
C 2.3682 0.9592 -1.7774
O 1.2388 1.8335 -1.6389
H 0.2523 -0.5720 -1.3076
H -1.0546 1.2593 -0.1806
H -0.4132 0.7400 1.3787
H -2.1409 -1.0398 -0.4455
H -1.3537 -1.2297 2.5528
H -2.4992 -2.3524 1.6548
H 1.9288 1.4178 0.3271
H 3.3296 1.4537 -1.7620
H 2.2454 0.1688 -2.5072

18
Br[C@@H](C[C@H]1CO1)[C@H]1CO1 conformer 3, 3.9 kJ/mol
Br 1.7888 2.0521 0.3080
C 0.8605 0.5975 -0.6201
C 1.1579 -0.7415 0.0333
C 0.6152 -0.8777 1.4271
C -0.6943 -1.4840 1.6642
O 0.5095 -2.2176 1.9067
C -0.5988 0.9387 -0.6441
C -1.2000 1.5660 -1.8133
O -1.3550 0.1591 -1.5729
H 1.2576 0.6174 -1.6315
H 0.7029 -1.5151 -0.5896
H 2.2353 -0.9092 0.0393
H 0.9938 -0.1766 2.1624
H -1.2726 -1.8236 0.8132
H -1.2548 -1.2232 2.5525
H -1.0707 1.0745 0.3222
H -0.5705 1.8162 -2.6579
H -2.1048 2.1472 -1.6994

18
Br[C@@H](C[C@H]1CO1)[C@H]1CO1 conformer 4, 4.4 kJ/mol
Br -1.7118 -1.2950 2.1015
C -0.6848 -0.3171 0.7546
C 0.6781 -0.9666 0.5909
C 1.5446 -0.1979 -0.3712
C 2.4219 0.8674 0.1059
O 2.9483 -0.4200 -0.2324
C -1.5005 -0.3089 -0.5018
C -2.4611 0.7542 -0.7623
O -1.1820 0.7492 -1.4115
H -0.5961 0.6973 1.1376
H 1.1855 -1.0123 1.5540
H 0.5486 -1.9920 0.2390
H 1.2062 -0.1466 -1.3990
H 2.4413 1.0993 1.1643
H 2.7056 1.6677 -0.5640
H -1.6496 -1.2772 -0.9689
H -2.5918 1.5333 -0.0217
H -3.3023 0.5651 -1.4148

O=C(CCCl)O/N=C/c1ccc(C(F)(F)F)cc1:

| conformer | shape | relative energy (kJ/mol) |
| --- | --- | --- |
| 1 | O1-C2-C3-C4 2°; C2-C3-C4-Cl5 -180°; O1-C2-O6-N7 0°; C2-O6-N7-C8 179°; N7-C8-C9-C10 180° | 0.0 |
| 2 | O1-C2-C3-C4 0°; C2-C3-C4-Cl5 180°; O1-C2-O6-N7 0°; C2-O6-N7-C8 -180°; N7-C8-C9-C10 0° | 0.2 |
| 3 | O1-C2-C3-C4 1°; C2-C3-C4-Cl5 -180°; O1-C2-O6-N7 180°; C2-O6-N7-C8 -179°; N7-C8-C9-C10 180° | 0.7 |
| 4 | O1-C2-C3-C4 -33°; C2-C3-C4-Cl5 -71°; O1-C2-O6-N7 -3°; C2-O6-N7-C8 175°; N7-C8-C9-C10 -179° | 1.0 |
| 5 | O1-C2-C3-C4 -11°; C2-C3-C4-Cl5 -75°; O1-C2-O6-N7 -176°; C2-O6-N7-C8 -179°; N7-C8-C9-C10 0° | 4.7 |